Reaction enthalpies from bond strengths, computed (isolated molecules, 298.15 K, bond dissociation enthalpies in kJ/mol, ±2 kJ/mol)

O=[N+]([O-])c1ccccc1F + ammonia (N) -> Nc1ccc(F)c([N+](=O)[O-])c1 + hydrogen ([H][H]): ΔH 51.5 kJ/mol
  broken: C-H in O=[N+]([O-])c1ccccc1F 478.7, N-H in ammonia (N) 448.6
  formed: C-N in Nc1ccc(F)c([N+](=O)[O-])c1 440.4, H-H in hydrogen ([H][H]) 435.4

O=[N+]([O-])c1ccccc1O + hydrogen bromide (Br) -> O=[N+]([O-])c1ccccc1Br + water (O): ΔH 35.0 kJ/mol
  broken: C-O in O=[N+]([O-])c1ccccc1O 491.9, Br-H in hydrogen bromide (Br) 364.7
  formed: C-Br in O=[N+]([O-])c1ccccc1Br 325.2, O-H in water (O) 496.4

O=[N+]([O-])c1ccccc1[N+](=O)[O-] + hydrogen sulfide (S) -> O=[N+]([O-])c1ccccc1S + O=[NH+][O-]: ΔH -7.7 kJ/mol
  broken: C-N in O=[N+]([O-])c1ccccc1[N+](=O)[O-] 271.5, S-H in hydrogen sulfide (S) 380.5
  formed: C-S in O=[N+]([O-])c1ccccc1S 365.2, N-H in O=[NH+][O-] 294.5

OCc1ccccc1-c1ccccc1 + chloromethane (CCl) -> methane (C) + OC(Cl)c1ccccc1-c1ccccc1: ΔH -39.4 kJ/mol
  broken: H-C in OCc1ccccc1-c1ccccc1 346.1, C-Cl in chloromethane (CCl) 349.7
  formed: H-C in methane (C) 438.0, C-Cl in OC(Cl)c1ccccc1-c1ccccc1 297.2